Bond dissociation enthalpies of O=S(=O)(c1ccn[nH]1)C1CCCOC1 (computed, gas phase, 298.15 K, machine-learned potential, ±2 kJ/mol):

| bond | radicals formed | bond dissociation enthalpy (kJ/mol) |
| --- | --- | --- |
| C-H | O=S(=O)(c1[c]cn[nH]1)C1CCCOC1 + hydrogen atom, [H] | 508.4 |
| C-H | O=S(=O)(c1c[c]n[nH]1)C1CCCOC1 + hydrogen atom, [H] | 494.3 |
| N-H | O=S(=O)(C1=CC=N[N]1)C1CCCOC1 + hydrogen atom, [H] | 467.0 |
| C-H | O=S(=O)(c1ccn[nH]1)C1C[CH]COC1 + hydrogen atom, [H] | 421.4 |
| C-H | O=S(=O)(c1ccn[nH]1)C1[CH]CCOC1 + hydrogen atom, [H] | 416.4 |
| C-H | O=S(=O)([C]1CCCOC1)c1ccn[nH]1 + hydrogen atom, [H] | 408.8 |
| C-H | O=S(=O)(c1ccn[nH]1)C1CC[CH]OC1 + hydrogen atom, [H] | 404.9 |
| C-H | O=S(=O)(c1ccn[nH]1)C1[CH]OCCC1 + hydrogen atom, [H] | 398.3 |
| C-S | O=[S](=O)C1CCCOC1 + [c]1ccn[nH]1 | 362.1 |
| C-S | O=[S](=O)c1ccn[nH]1 + [CH]1CCCOC1 | 309.3 |